Bond lengths and angles (computed, gas phase, atoms numbered as in the SMILES, hydrogens last)

**O=C(O)Nc1occc1N[C@H]1C[C@@H]2CCCC[C@H]2N1**

{"bond": "O1=C2", "length_angstrom": 1.209}
{"bond": "C2-O3", "length_angstrom": 1.350}
{"bond": "C2-N4", "length_angstrom": 1.358}
{"bond": "N4-C5", "length_angstrom": 1.389}
{"bond": "C5:O6", "length_angstrom": 1.368}
{"bond": "O6:C7", "length_angstrom": 1.358}
{"bond": "C7:C8", "length_angstrom": 1.353}
{"bond": "C8:C9", "length_angstrom": 1.437}
{"bond": "C9-N10", "length_angstrom": 1.396}
{"bond": "N10-C11", "length_angstrom": 1.460}
{"bond": "C11-C12", "length_angstrom": 1.543}
{"bond": "C12-C13", "length_angstrom": 1.521}
{"bond": "C13-C14", "length_angstrom": 1.515}
{"bond": "C14-C15", "length_angstrom": 1.532}
{"bond": "C15-C16", "length_angstrom": 1.531}
{"bond": "C16-C17", "length_angstrom": 1.532}
{"bond": "C17-C18", "length_angstrom": 1.512}
{"bond": "C18-N19", "length_angstrom": 1.465}
{"bond": "C9:C5", "length_angstrom": 1.359}
{"bond": "N19-C11", "length_angstrom": 1.484}
{"bond": "C18-C13", "length_angstrom": 1.523}
{"bond": "O3-H20", "length_angstrom": 0.963}
{"bond": "N4-H21", "length_angstrom": 1.006}
{"bond": "C7-H22", "length_angstrom": 1.074}
{"bond": "C8-H23", "length_angstrom": 1.075}
{"bond": "N10-H24", "length_angstrom": 1.012}
{"bond": "C11-H25", "length_angstrom": 1.090}
{"bond": "C12-H26", "length_angstrom": 1.089}
{"bond": "C12-H27", "length_angstrom": 1.092}
{"bond": "C13-H28", "length_angstrom": 1.099}
{"bond": "C14-H29", "length_angstrom": 1.092}
{"bond": "C14-H30", "length_angstrom": 1.095}
{"bond": "C15-H31", "length_angstrom": 1.094}
{"bond": "C15-H32", "length_angstrom": 1.091}
{"bond": "C16-H33", "length_angstrom": 1.094}
{"bond": "C16-H34", "length_angstrom": 1.091}
{"bond": "C17-H35", "length_angstrom": 1.091}
{"bond": "C17-H36", "length_angstrom": 1.094}
{"bond": "C18-H37", "length_angstrom": 1.099}
{"bond": "N19-H38", "length_angstrom": 1.015}

{"angle": "O1-C2-O3", "value_degrees": 123.7}
{"angle": "O1-C2-N4", "value_degrees": 126.1}
{"angle": "O3-C2-N4", "value_degrees": 110.2}
{"angle": "C2-N4-C5", "value_degrees": 122.7}
{"angle": "N4-C5-O6", "value_degrees": 116.4}
{"angle": "N4-C5-C9", "value_degrees": 132.3}
{"angle": "O6-C5-C9", "value_degrees": 111.3}
{"angle": "C5-O6-C7", "value_degrees": 105.8}
{"angle": "O6-C7-C8", "value_degrees": 111.3}
{"angle": "C7-C8-C9", "value_degrees": 106.3}
{"angle": "C8-C9-N10", "value_degrees": 126.9}
{"angle": "C8-C9-C5", "value_degrees": 105.3}
{"angle": "N10-C9-C5", "value_degrees": 127.7}
{"angle": "C9-N10-C11", "value_degrees": 115.4}

**O=C(O)Nc1occc1N[C@H]1C[C@@H]2CCCC[C@@H]2N1**

{"bond": "O1=C2", "length_angstrom": 1.202}
{"bond": "C2-O3", "length_angstrom": 1.325}
{"bond": "C2-N4", "length_angstrom": 1.397}
{"bond": "N4-C5", "length_angstrom": 1.382}
{"bond": "C5:O6", "length_angstrom": 1.353}
{"bond": "O6:C7", "length_angstrom": 1.369}
{"bond": "C7:C8", "length_angstrom": 1.349}
{"bond": "C8:C9", "length_angstrom": 1.441}
{"bond": "C9-N10", "length_angstrom": 1.424}
{"bond": "N10-C11", "length_angstrom": 1.486}
{"bond": "C11-C12", "length_angstrom": 1.541}
{"bond": "C12-C13", "length_angstrom": 1.535}
{"bond": "C13-C14", "length_angstrom": 1.528}
{"bond": "C14-C15", "length_angstrom": 1.523}
{"bond": "C15-C16", "length_angstrom": 1.524}
{"bond": "C16-C17", "length_angstrom": 1.524}
{"bond": "C17-C18", "length_angstrom": 1.521}
{"bond": "C18-N19", "length_angstrom": 1.467}
{"bond": "C9:C5", "length_angstrom": 1.363}
{"bond": "N19-C11", "length_angstrom": 1.445}
{"bond": "C18-C13", "length_angstrom": 1.531}
{"bond": "O3-H20", "length_angstrom": 0.997}
{"bond": "N4-H21", "length_angstrom": 1.007}
{"bond": "C7-H22", "length_angstrom": 1.073}
{"bond": "C8-H23", "length_angstrom": 1.075}
{"bond": "N10-H24", "length_angstrom": 1.015}
{"bond": "C11-H25", "length_angstrom": 1.093}
{"bond": "C12-H26", "length_angstrom": 1.089}
{"bond": "C12-H27", "length_angstrom": 1.091}
{"bond": "C13-H28", "length_angstrom": 1.091}
{"bond": "C14-H29", "length_angstrom": 1.093}
{"bond": "C14-H30", "length_angstrom": 1.092}
{"bond": "C15-H31", "length_angstrom": 1.091}
{"bond": "C15-H32", "length_angstrom": 1.095}
{"bond": "C16-H33", "length_angstrom": 1.091}
{"bond": "C16-H34", "length_angstrom": 1.092}
{"bond": "C17-H35", "length_angstrom": 1.094}
{"bond": "C17-H36", "length_angstrom": 1.092}
{"bond": "C18-H37", "length_angstrom": 1.097}
{"bond": "N19-H38", "length_angstrom": 1.012}

{"angle": "O1-C2-O3", "value_degrees": 123.5}
{"angle": "O1-C2-N4", "value_degrees": 120.3}
{"angle": "O3-C2-N4", "value_degrees": 116.2}
{"angle": "C2-N4-C5", "value_degrees": 127.8}
{"angle": "N4-C5-O6", "value_degrees": 114.3}
{"angle": "N4-C5-C9", "value_degrees": 135.0}
{"angle": "O6-C5-C9", "value_degrees": 110.6}
{"angle": "C5-O6-C7", "value_degrees": 107.0}
{"angle": "O6-C7-C8", "value_degrees": 110.4}
{"angle": "C7-C8-C9", "value_degrees": 106.3}
{"angle": "C8-C9-N10", "value_degrees": 129.6}
{"angle": "C8-C9-C5", "value_degrees": 105.7}
{"angle": "N10-C9-C5", "value_degrees": 124.7}
{"angle": "C9-N10-C11", "value_degrees": 114.1}

**NNc1nc2c(C(=O)O)c(C(=O)O)c(F)cc2[nH]1**

{"bond": "N1-N2", "length_angstrom": 1.408}
{"bond": "N2-C3", "length_angstrom": 1.369}
{"bond": "C3:N4", "length_angstrom": 1.308}
{"bond": "N4:C5", "length_angstrom": 1.390}
{"bond": "C5:C6", "length_angstrom": 1.394}
{"bond": "C6-C7", "length_angstrom": 1.497}
{"bond": "C7=O8", "length_angstrom": 1.203}
{"bond": "C7-O9", "length_angstrom": 1.335}
{"bond": "C6:C10", "length_angstrom": 1.397}
{"bond": "C10-C11", "length_angstrom": 1.502}
{"bond": "C11=O12", "length_angstrom": 1.199}
{"bond": "C11-O13", "length_angstrom": 1.341}
{"bond": "C10:C14", "length_angstrom": 1.393}
{"bond": "C14-F15", "length_angstrom": 1.341}
{"bond": "C14:C16", "length_angstrom": 1.385}
{"bond": "C16:C17", "length_angstrom": 1.383}
{"bond": "C17:N18", "length_angstrom": 1.384}
{"bond": "N18:C3", "length_angstrom": 1.360}
{"bond": "C17:C5", "length_angstrom": 1.402}
{"bond": "N1-H19", "length_angstrom": 1.013}
{"bond": "N1-H20", "length_angstrom": 1.009}
{"bond": "N2-H21", "length_angstrom": 1.009}
{"bond": "O9-H22", "length_angstrom": 0.978}
{"bond": "O13-H23", "length_angstrom": 0.966}
{"bond": "C16-H24", "length_angstrom": 1.079}
{"bond": "N18-H25", "length_angstrom": 1.004}

{"angle": "N1-N2-C3", "value_degrees": 115.1}
{"angle": "N2-C3-N4", "value_degrees": 124.7}
{"angle": "N2-C3-N18", "value_degrees": 121.3}
{"angle": "N4-C3-N18", "value_degrees": 113.9}
{"angle": "C3-N4-C5", "value_degrees": 104.3}
{"angle": "N4-C5-C6", "value_degrees": 128.7}
{"angle": "N4-C5-C17", "value_degrees": 110.3}
{"angle": "C6-C5-C17", "value_degrees": 121.1}
{"angle": "C5-C6-C7", "value_degrees": 122.3}
{"angle": "C5-C6-C10", "value_degrees": 117.4}
{"angle": "C7-C6-C10", "value_degrees": 120.3}
{"angle": "C6-C7-O8", "value_degrees": 122.0}
{"angle": "C6-C7-O9", "value_degrees": 116.4}
{"angle": "O8-C7-O9", "value_degrees": 121.6}

**O/N=C(/CF)C[C@H]1CO1**

{"bond": "O1-N2", "length_angstrom": 1.402}
{"bond": "N2=C3", "length_angstrom": 1.278}
{"bond": "C3-C4", "length_angstrom": 1.493}
{"bond": "C4-F5", "length_angstrom": 1.391}
{"bond": "C3-C6", "length_angstrom": 1.500}
{"bond": "C6-C7", "length_angstrom": 1.505}
{"bond": "C7-C8", "length_angstrom": 1.459}
{"bond": "C8-O9", "length_angstrom": 1.432}
{"bond": "O9-C7", "length_angstrom": 1.432}
{"bond": "O1-H10", "length_angstrom": 0.960}
{"bond": "C4-H11", "length_angstrom": 1.090}
{"bond": "C4-H12", "length_angstrom": 1.087}
{"bond": "C6-H13", "length_angstrom": 1.089}
{"bond": "C6-H14", "length_angstrom": 1.089}
{"bond": "C7-H15", "length_angstrom": 1.083}
{"bond": "C8-H16", "length_angstrom": 1.083}
{"bond": "C8-H17", "length_angstrom": 1.082}

{"angle": "O1-N2-C3", "value_degrees": 111.3}
{"angle": "N2-C3-C4", "value_degrees": 115.4}
{"angle": "N2-C3-C6", "value_degrees": 125.4}
{"angle": "C4-C3-C6", "value_degrees": 119.1}
{"angle": "C3-C4-F5", "value_degrees": 109.2}
{"angle": "C3-C6-C7", "value_degrees": 110.3}
{"angle": "C6-C7-C8", "value_degrees": 121.2}
{"angle": "C6-C7-O9", "value_degrees": 115.3}
{"angle": "C8-C7-O9", "value_degrees": 59.4}
{"angle": "C7-C8-O9", "value_degrees": 59.4}
{"angle": "C8-O9-C7", "value_degrees": 61.3}

**O=[N+]([O-])C1=C[C@H]1CCl**

{"bond": "O1=N2", "length_angstrom": 1.223}
{"bond": "N2-O3", "length_angstrom": 1.221}
{"bond": "N2-C4", "length_angstrom": 1.432}
{"bond": "C4=C5", "length_angstrom": 1.289}
{"bond": "C5-C6", "length_angstrom": 1.532}
{"bond": "C6-C7", "length_angstrom": 1.501}
{"bond": "C7-Cl8", "length_angstrom": 1.789}
{"bond": "C6-C4", "length_angstrom": 1.478}
{"bond": "C5-H9", "length_angstrom": 1.073}
{"bond": "C6-H10", "length_angstrom": 1.086}
{"bond": "C7-H11", "length_angstrom": 1.086}
{"bond": "C7-H12", "length_angstrom": 1.087}

{"angle": "O1-N2-O3", "value_degrees": 126.4}
{"angle": "O1-N2-C4", "value_degrees": 116.5}
{"angle": "O3-N2-C4", "value_degrees": 117.1}
{"angle": "N2-C4-C5", "value_degrees": 146.8}
{"angle": "N2-C4-C6", "value_degrees": 146.4}
{"angle": "C5-C4-C6", "value_degrees": 66.8}
{"angle": "C4-C5-C6", "value_degrees": 62.5}
{"angle": "C5-C6-C7", "value_degrees": 119.9}
{"angle": "C5-C6-C4", "value_degrees": 50.7}
{"angle": "C7-C6-C4", "value_degrees": 120.5}
{"angle": "C6-C7-Cl8", "value_degrees": 110.3}

**CC(=O)Oc1cccc2ccc(S)cc12**

{"bond": "C1-C2", "length_angstrom": 1.498}
{"bond": "C2=O3", "length_angstrom": 1.197}
{"bond": "C2-O4", "length_angstrom": 1.365}
{"bond": "O4-C5", "length_angstrom": 1.394}
{"bond": "C5:C6", "length_angstrom": 1.365}
{"bond": "C6:C7", "length_angstrom": 1.411}
{"bond": "C7:C8", "length_angstrom": 1.371}
{"bond": "C8:C9", "length_angstrom": 1.415}
{"bond": "C9:C10", "length_angstrom": 1.417}
{"bond": "C10:C11", "length_angstrom": 1.368}
{"bond": "C11:C12", "length_angstrom": 1.418}
{"bond": "C12-S13", "length_angstrom": 1.761}
{"bond": "C12:C14", "length_angstrom": 1.373}
{"bond": "C14:C15", "length_angstrom": 1.415}
{"bond": "C15:C5", "length_angstrom": 1.415}
{"bond": "C15:C9", "length_angstrom": 1.418}
{"bond": "C1-H16", "length_angstrom": 1.088}
{"bond": "C1-H17", "length_angstrom": 1.084}
{"bond": "C1-H18", "length_angstrom": 1.088}
{"bond": "C6-H19", "length_angstrom": 1.080}
{"bond": "C7-H20", "length_angstrom": 1.080}
{"bond": "C8-H21", "length_angstrom": 1.082}
{"bond": "C10-H22", "length_angstrom": 1.082}
{"bond": "C11-H23", "length_angstrom": 1.082}
{"bond": "S13-H24", "length_angstrom": 1.336}
{"bond": "C14-H25", "length_angstrom": 1.081}

{"angle": "C1-C2-O3", "value_degrees": 126.4}
{"angle": "C1-C2-O4", "value_degrees": 110.1}
{"angle": "O3-C2-O4", "value_degrees": 123.4}
{"angle": "C2-O4-C5", "value_degrees": 116.0}
{"angle": "O4-C5-C6", "value_degrees": 119.2}
{"angle": "O4-C5-C15", "value_degrees": 118.6}
{"angle": "C6-C5-C15", "value_degrees": 122.2}
{"angle": "C5-C6-C7", "value_degrees": 119.6}
{"angle": "C6-C7-C8", "value_degrees": 120.2}
{"angle": "C7-C8-C9", "value_degrees": 120.6}
{"angle": "C8-C9-C10", "value_degrees": 121.9}
{"angle": "C8-C9-C15", "value_degrees": 119.8}
{"angle": "C10-C9-C15", "value_degrees": 118.3}
{"angle": "C9-C10-C11", "value_degrees": 121.1}